Geometry and vibrations of N#CC(=O)/C=C\[C@H](N)O, C5H6N2O2 (computed, isolated molecules, Å, at the energy minimum):

15
C5H6N2O2
N -2.541 3.593 0.169
C -1.740 2.766 0.054
C -0.727 1.697 -0.067
O 0.185 1.833 -0.858
C -0.934 0.551 0.822
C -0.301 -0.622 0.666
C 0.679 -0.965 -0.429
N 0.815 -2.387 -0.488
O 1.935 -0.346 -0.175
H -1.649 0.688 1.621
H -0.513 -1.412 1.376
H 0.291 -0.618 -1.388
H 1.271 -2.723 0.352
H 1.404 -2.642 -1.268
H 1.826 0.588 -0.388

Frequencies (harmonic, cm-1): 42, 105, 124, 181, 227, 278, 302, 356, 398, 437, 482, 530, 600, 639, 725, 807, 853, 881, 971, 1004, 1065, 1128, 1136, 1189, 1247, 1329, 1389, 1410, 1467, 1661, 1675, 1718, 2270, 3057, 3171, 3199, 3505, 3595, 3772
Zero-point energy: 293 kJ/mol
Entropy at 298.15 K (vibrations below 60 cm^-1 counted as 60): 393.2 J/(mol K)
Rotational constants (GHz): 4.671, 0.825, 0.745